A molecule relaxed and distorted: calculated positions (pm); atoms in the order of the SMILES, hydrogens last

# C1=C[C@@H](c2ccccc2)[C@H](c2ccco2)CC1

423 zJ higher:
33
positions
C -137.4 -3.0 296.0
C -54.5 75.4 227.1
C -29.2 67.0 74.4
C 118.8 73.0 33.3
C 207.6 -8.5 103.0
C 349.6 -2.5 62.7
C 378.8 60.3 -40.9
C 280.5 137.7 -120.9
C 152.8 151.4 -68.3
C -102.9 -56.1 22.6
C -99.9 -53.3 -122.6
C -32.8 -137.9 -221.3
C -77.4 -74.1 -349.5
C -165.8 30.7 -314.3
O -168.8 48.7 -185.2
C -240.0 -71.9 85.2
C -235.9 -95.9 226.7
H -137.5 11.7 403.9
H 22.8 141.7 287.6
H -76.6 156.2 39.5
H 174.9 -64.8 192.8
H 412.2 -59.3 124.7
H 482.5 61.1 -77.3
H 311.1 194.2 -202.9
H 77.5 206.4 -126.1
H -46.8 -149.0 50.0
H 17.0 -219.4 -200.4
H -58.5 -113.9 -444.8
H -204.6 104.1 -384.5
H -297.3 -149.7 36.3
H -298.8 16.0 67.6
H -201.5 -201.6 259.5
H -333.2 -85.7 277.5

Relaxed:
33
positions
C -136.3 0.0 297.7
C -47.6 72.9 229.7
C -30.8 67.2 80.1
C 114.4 70.3 38.9
C 209.8 -5.2 107.2
C 342.4 -7.1 65.2
C 381.4 66.7 -46.1
C 287.1 142.1 -114.9
C 154.6 143.7 -72.7
C -100.6 -58.0 22.4
C -102.4 -54.8 -126.1
C -46.3 -133.0 -221.8
C -82.8 -75.7 -348.0
C -158.3 32.9 -319.2
O -171.6 47.6 -184.4
C -240.7 -72.0 82.1
C -232.8 -94.6 232.6
H -139.9 8.8 405.6
H 18.1 140.5 283.0
H -79.4 154.9 36.1
H 179.9 -62.4 194.1
H 415.1 -66.0 119.3
H 484.3 65.3 -78.9
H 316.4 199.6 -201.7
H 81.1 201.7 -127.1
H -41.2 -145.3 51.1
H 14.8 -219.8 -204.1
H -56.4 -110.7 -446.1
H -208.1 106.4 -379.6
H -293.4 -154.4 33.7
H -297.0 19.2 61.1
H -202.2 -197.6 253.4
H -331.5 -82.9 277.6